Calculated reaction enthalpies from bond strengths (isolated molecules, 298.15 K, bond dissociation enthalpies in kJ/mol, ±2 kJ/mol)

OB(O)n1ccnn1 + Cl (hydrogen chloride) -> OB(O)n1nncc1Cl + [H][H] (hydrogen): ΔH 58.7 kJ/mol
  broken: C-H in OB(O)n1ccnn1 507.8, Cl-H in Cl (hydrogen chloride) 431.1
  formed: C-Cl in OB(O)n1nncc1Cl 444.8, H-H in [H][H] (hydrogen) 435.4